# Enthalpies of homolysis, calculated (isolated molecules, 298.15 K, machine-learned potential, ±0.5 kcal/mol)

## CC(=O)CC(=O)NCCCO

{"bond": "C-C", "radicals_formed": "C[C]=O + [CH2]C(=O)NCCCO", "enthalpy_of_homolysis_kcal_per_mol": 81.3}
{"bond": "C-C", "radicals_formed": "[CH2]C(C)=O + O=[C]NCCCO", "enthalpy_of_homolysis_kcal_per_mol": 84.9}
{"bond": "C-C", "radicals_formed": "[CH3] + O=[C]CC(=O)NCCCO", "enthalpy_of_homolysis_kcal_per_mol": 86.5}
{"bond": "C-C", "radicals_formed": "[CH2]NC(=O)CC(C)=O + [CH2]CO", "enthalpy_of_homolysis_kcal_per_mol": 87.8}
{"bond": "C-H", "radicals_formed": "CC(=O)[CH]C(=O)NCCCO + [H]", "enthalpy_of_homolysis_kcal_per_mol": 91.0}
{"bond": "C-C", "radicals_formed": "[CH2]CNC(=O)CC(C)=O + [CH2]O", "enthalpy_of_homolysis_kcal_per_mol": 92.2}
{"bond": "C-H", "radicals_formed": "CC(=O)CC(=O)NCC[CH]O + [H]", "enthalpy_of_homolysis_kcal_per_mol": 95.3}
{"bond": "C-H", "radicals_formed": "[CH2]C(=O)CC(=O)NCCCO + [H]", "enthalpy_of_homolysis_kcal_per_mol": 96.2}
{"bond": "C-H", "radicals_formed": "CC(=O)CC(=O)N[CH]CCO + [H]", "enthalpy_of_homolysis_kcal_per_mol": 96.8}
{"bond": "C-O", "radicals_formed": "[CH2]CCNC(=O)CC(C)=O + [OH]", "enthalpy_of_homolysis_kcal_per_mol": 98.6}
{"bond": "C-H", "radicals_formed": "CC(=O)CC(=O)NC[CH]CO + [H]", "enthalpy_of_homolysis_kcal_per_mol": 101.0}
{"bond": "C-N", "radicals_formed": "CC(=O)C[C]=O + [NH]CCCO", "enthalpy_of_homolysis_kcal_per_mol": 102.0}
{"bond": "C-N", "radicals_formed": "CC(=O)CC([NH])=O + [CH2]CCO", "enthalpy_of_homolysis_kcal_per_mol": 103.2}
{"bond": "N-H", "radicals_formed": "CC(=O)CC(=O)[N]CCCO + [H]", "enthalpy_of_homolysis_kcal_per_mol": 110.2}
{"bond": "O-H", "radicals_formed": "CC(=O)CC(=O)NCCC[O] + [H]", "enthalpy_of_homolysis_kcal_per_mol": 110.2}

## CC(=O)CC(=O)NCCc1ccccc1

{"bond": "C-C", "radicals_formed": "[CH2]NC(=O)CC(C)=O + [CH2]c1ccccc1", "enthalpy_of_homolysis_kcal_per_mol": 72.4}
{"bond": "C-C", "radicals_formed": "C[C]=O + [CH2]C(=O)NCCc1ccccc1", "enthalpy_of_homolysis_kcal_per_mol": 81.3}
{"bond": "C-C", "radicals_formed": "[CH2]C(C)=O + O=[C]NCCc1ccccc1", "enthalpy_of_homolysis_kcal_per_mol": 83.6}
{"bond": "C-C", "radicals_formed": "[CH3] + O=[C]CC(=O)NCCc1ccccc1", "enthalpy_of_homolysis_kcal_per_mol": 86.4}
{"bond": "C-H", "radicals_formed": "CC(=O)CC(=O)NC[CH]c1ccccc1 + [H]", "enthalpy_of_homolysis_kcal_per_mol": 91.1}
{"bond": "C-H", "radicals_formed": "CC(=O)[CH]C(=O)NCCc1ccccc1 + [H]", "enthalpy_of_homolysis_kcal_per_mol": 91.4}
{"bond": "C-H", "radicals_formed": "CC(=O)CC(=O)N[CH]Cc1ccccc1 + [H]", "enthalpy_of_homolysis_kcal_per_mol": 94.8}
{"bond": "C-H", "radicals_formed": "[CH2]C(=O)CC(=O)NCCc1ccccc1 + [H]", "enthalpy_of_homolysis_kcal_per_mol": 96.3}
{"bond": "C-N", "radicals_formed": "CC(=O)CC([NH])=O + [CH2]Cc1ccccc1", "enthalpy_of_homolysis_kcal_per_mol": 100.3}
{"bond": "C-N", "radicals_formed": "CC(=O)C[C]=O + [NH]CCc1ccccc1", "enthalpy_of_homolysis_kcal_per_mol": 100.7}
{"bond": "C-C", "radicals_formed": "[CH2]CNC(=O)CC(C)=O + [c]1ccccc1", "enthalpy_of_homolysis_kcal_per_mol": 105.2}
{"bond": "N-H", "radicals_formed": "CC(=O)CC(=O)[N]CCc1ccccc1 + [H]", "enthalpy_of_homolysis_kcal_per_mol": 109.1}
{"bond": "C-H", "radicals_formed": "CC(=O)CC(=O)NCCc1c[c]ccc1 + [H]", "enthalpy_of_homolysis_kcal_per_mol": 112.4}
{"bond": "C-H", "radicals_formed": "CC(=O)CC(=O)NCCc1[c]cccc1 + [H]", "enthalpy_of_homolysis_kcal_per_mol": 112.8}
{"bond": "C-H", "radicals_formed": "CC(=O)CC(=O)NCCc1cc[c]cc1 + [H]", "enthalpy_of_homolysis_kcal_per_mol": 112.8}

## CC(=O)CC(=O)NCCl

{"bond": "C-Cl", "radicals_formed": "[CH2]NC(=O)CC(C)=O + [Cl]", "enthalpy_of_homolysis_kcal_per_mol": 77.6}
{"bond": "C-C", "radicals_formed": "C[C]=O + [CH2]C(=O)NCCl", "enthalpy_of_homolysis_kcal_per_mol": 82.4}
{"bond": "C-C", "radicals_formed": "[CH2]C(C)=O + O=[C]NCCl", "enthalpy_of_homolysis_kcal_per_mol": 84.2}
{"bond": "C-C", "radicals_formed": "[CH3] + O=[C]CC(=O)NCCl", "enthalpy_of_homolysis_kcal_per_mol": 86.6}
{"bond": "C-H", "radicals_formed": "CC(=O)[CH]C(=O)NCCl + [H]", "enthalpy_of_homolysis_kcal_per_mol": 90.9}
{"bond": "C-H", "radicals_formed": "CC(=O)CC(=O)N[CH]Cl + [H]", "enthalpy_of_homolysis_kcal_per_mol": 94.5}
{"bond": "C-H", "radicals_formed": "[CH2]C(=O)CC(=O)NCCl + [H]", "enthalpy_of_homolysis_kcal_per_mol": 96.2}
{"bond": "C-N", "radicals_formed": "CC(=O)CC([NH])=O + [CH2]Cl", "enthalpy_of_homolysis_kcal_per_mol": 96.8}
{"bond": "C-N", "radicals_formed": "CC(=O)C[C]=O + [NH]CCl", "enthalpy_of_homolysis_kcal_per_mol": 98.5}
{"bond": "N-H", "radicals_formed": "CC(=O)CC(=O)[N]CCl + [H]", "enthalpy_of_homolysis_kcal_per_mol": 112.9}

## CC(=O)CC(=O)NCN

{"bond": "C-C", "radicals_formed": "C[C]=O + [CH2]C(=O)NCN", "enthalpy_of_homolysis_kcal_per_mol": 80.9}
{"bond": "C-N", "radicals_formed": "[CH2]NC(=O)CC(C)=O + [NH2]", "enthalpy_of_homolysis_kcal_per_mol": 82.4}
{"bond": "C-C", "radicals_formed": "[CH2]C(C)=O + NCN[C]=O", "enthalpy_of_homolysis_kcal_per_mol": 83.0}
{"bond": "C-C", "radicals_formed": "[CH3] + NCNC(=O)C[C]=O", "enthalpy_of_homolysis_kcal_per_mol": 86.0}
{"bond": "C-H", "radicals_formed": "CC(=O)[CH]C(=O)NCN + [H]", "enthalpy_of_homolysis_kcal_per_mol": 90.7}
{"bond": "C-H", "radicals_formed": "CC(=O)CC(=O)N[CH]N + [H]", "enthalpy_of_homolysis_kcal_per_mol": 93.1}
{"bond": "C-N", "radicals_formed": "CC(=O)CC([NH])=O + [CH2]N", "enthalpy_of_homolysis_kcal_per_mol": 94.5}
{"bond": "C-H", "radicals_formed": "[CH2]C(=O)CC(=O)NCN + [H]", "enthalpy_of_homolysis_kcal_per_mol": 96.1}
{"bond": "C-N", "radicals_formed": "CC(=O)C[C]=O + [NH]CN", "enthalpy_of_homolysis_kcal_per_mol": 99.4}
{"bond": "N-H", "radicals_formed": "CC(=O)CC(=O)NC[NH] + [H]", "enthalpy_of_homolysis_kcal_per_mol": 102.5}
{"bond": "N-H", "radicals_formed": "CC(=O)CC(=O)[N]CN + [H]", "enthalpy_of_homolysis_kcal_per_mol": 109.3}

## CC(=O)CC(=O)NCN(C)C

{"bond": "C-N", "radicals_formed": "[CH2]NC(=O)CC(C)=O + C[N]C", "enthalpy_of_homolysis_kcal_per_mol": 75.4}
{"bond": "C-N", "radicals_formed": "C[N]CNC(=O)CC(C)=O + [CH3]", "enthalpy_of_homolysis_kcal_per_mol": 80.4}
{"bond": "C-C", "radicals_formed": "C[C]=O + [CH2]C(=O)NCN(C)C", "enthalpy_of_homolysis_kcal_per_mol": 81.1}
{"bond": "C-C", "radicals_formed": "[CH2]C(C)=O + CN(C)CN[C]=O", "enthalpy_of_homolysis_kcal_per_mol": 82.5}
{"bond": "C-C", "radicals_formed": "[CH3] + CN(C)CNC(=O)C[C]=O", "enthalpy_of_homolysis_kcal_per_mol": 86.0}
{"bond": "C-H", "radicals_formed": "CC(=O)[CH]C(=O)NCN(C)C + [H]", "enthalpy_of_homolysis_kcal_per_mol": 90.8}
{"bond": "C-H", "radicals_formed": "CC(=O)CC(=O)N[CH]N(C)C + [H]", "enthalpy_of_homolysis_kcal_per_mol": 92.2}
{"bond": "C-H", "radicals_formed": "[CH2]N(C)CNC(=O)CC(C)=O + [H]", "enthalpy_of_homolysis_kcal_per_mol": 92.5}
{"bond": "C-N", "radicals_formed": "CC(=O)CC([NH])=O + [CH2]N(C)C", "enthalpy_of_homolysis_kcal_per_mol": 92.6}
{"bond": "C-H", "radicals_formed": "[CH2]C(=O)CC(=O)NCN(C)C + [H]", "enthalpy_of_homolysis_kcal_per_mol": 97.1}
{"bond": "C-N", "radicals_formed": "CC(=O)C[C]=O + CN(C)C[NH]", "enthalpy_of_homolysis_kcal_per_mol": 99.7}
{"bond": "N-H", "radicals_formed": "CC(=O)CC(=O)[N]CN(C)C + [H]", "enthalpy_of_homolysis_kcal_per_mol": 108.4}

## CC(=O)CC(=O)NC[N+](=O)[O-]

{"bond": "C-N", "radicals_formed": "[CH2]NC(=O)CC(C)=O + O=[N+][O-]", "enthalpy_of_homolysis_kcal_per_mol": 55.3}
{"bond": "C-C", "radicals_formed": "C[C]=O + [CH2]C(=O)NC[N+](=O)[O-]", "enthalpy_of_homolysis_kcal_per_mol": 81.3}
{"bond": "C-C", "radicals_formed": "[CH2]C(C)=O + O=[C]NC[N+](=O)[O-]", "enthalpy_of_homolysis_kcal_per_mol": 86.2}
{"bond": "C-C", "radicals_formed": "[CH3] + O=[C]CC(=O)NC[N+](=O)[O-]", "enthalpy_of_homolysis_kcal_per_mol": 87.4}
{"bond": "C-H", "radicals_formed": "CC(=O)CC(=O)N[CH][N+](=O)[O-] + [H]", "enthalpy_of_homolysis_kcal_per_mol": 89.3}
{"bond": "C-H", "radicals_formed": "CC(=O)[CH]C(=O)NC[N+](=O)[O-] + [H]", "enthalpy_of_homolysis_kcal_per_mol": 91.6}
{"bond": "C-H", "radicals_formed": "[CH2]C(=O)CC(=O)NC[N+](=O)[O-] + [H]", "enthalpy_of_homolysis_kcal_per_mol": 96.1}
{"bond": "C-N", "radicals_formed": "CC(=O)C[C]=O + [NH]C[N+](=O)[O-]", "enthalpy_of_homolysis_kcal_per_mol": 98.9}
{"bond": "C-N", "radicals_formed": "CC(=O)CC([NH])=O + [CH2][N+](=O)[O-]", "enthalpy_of_homolysis_kcal_per_mol": 99.5}
{"bond": "N-H", "radicals_formed": "CC(=O)CC(=O)[N]C[N+](=O)[O-] + [H]", "enthalpy_of_homolysis_kcal_per_mol": 113.3}